**Conformers (computed, gas phase, atoms numbered as in the SMILES, hydrogens last, ±0.004 eV)**

C[Si](C)(C)[C@@H](O)/C=C\C(=O)c1ccco1:

| conformer | shape | ΔE (eV) |
| --- | --- | --- |
| 1 | C1-Si2-C5-O6 176°; Si2-C5-O6-H26 80°; Si2-C5-C7-C8 -98°; C7-C8-C9-O10 8°; C8-C9-C11-C12 -179°; hydrogen bond O6-H···O10 1.74 Å | 0.000 |
| 2 | C1-Si2-C5-O6 -56°; Si2-C5-O6-H26 -170°; Si2-C5-C7-C8 92°; C7-C8-C9-O10 -10°; C8-C9-C11-C12 179° | 0.035 |
| 3 | C1-Si2-C5-O6 -176°; Si2-C5-O6-H26 -169°; Si2-C5-C7-C8 93°; C7-C8-C9-O10 -12°; C8-C9-C11-C12 -3° | 0.089 |
| 4 | C1-Si2-C5-O6 60°; Si2-C5-O6-H26 -61°; Si2-C5-C7-C8 90°; C7-C8-C9-O10 -10°; C8-C9-C11-C12 0° | 0.122 |
| 5 | C1-Si2-C5-O6 -61°; Si2-C5-O6-H26 -166°; Si2-C5-C7-C8 172°; C7-C8-C9-O10 18°; C8-C9-C11-C12 179°; hydrogen bond O6-H···O10 1.92 Å | 0.125 |

COCC(=O)OCBr:

| conformer | shape | ΔE (eV) |
| --- | --- | --- |
| 1 | C1-O2-C3-C4 -71°; O2-C3-C4-O5 160°; C3-C4-O6-C7 178°; C4-O6-C7-Br8 -85° | 0.000 |
| 2 | C1-O2-C3-C4 -71°; O2-C3-C4-O5 157°; C3-C4-O6-C7 -176°; C4-O6-C7-Br8 84° | 0.024 |
| 3 | C1-O2-C3-C4 177°; O2-C3-C4-O5 155°; C3-C4-O6-C7 -176°; C4-O6-C7-Br8 84° | 0.055 |
| 4 | C1-O2-C3-C4 -75°; O2-C3-C4-O5 3°; C3-C4-O6-C7 -180°; C4-O6-C7-Br8 178° | 0.064 |
| 5 | C1-O2-C3-C4 -77°; O2-C3-C4-O5 174°; C3-C4-O6-C7 -179°; C4-O6-C7-Br8 -176° | 0.100 |

O=C(N[C@@H](Br)Cc1ccccc1)c1ccccc1:

| conformer | shape | ΔE (eV) |
| --- | --- | --- |
| 1 | O1-C2-N3-C4 7°; C2-N3-C4-Br5 85°; N3-C4-C6-C7 -48°; C4-C6-C7-C8 -89°; O1-C2-C13-C14 164° | 0.000 |
| 2 | O1-C2-N3-C4 11°; C2-N3-C4-Br5 86°; N3-C4-C6-C7 -49°; C4-C6-C7-C8 89°; O1-C2-C13-C14 -158° | 0.010 |
| 3 | O1-C2-N3-C4 0°; C2-N3-C4-Br5 88°; N3-C4-C6-C7 58°; C4-C6-C7-C8 -106°; O1-C2-C13-C14 152° | 0.045 |
| 4 | O1-C2-N3-C4 5°; C2-N3-C4-Br5 95°; N3-C4-C6-C7 61°; C4-C6-C7-C8 -107°; O1-C2-C13-C14 23° | 0.062 |

CS[C@@H](Cl)CCCN:

| conformer | shape | ΔE (eV) |
| --- | --- | --- |
| 1 | C1-S2-C3-Cl4 66°; S2-C3-C5-C6 179°; C3-C5-C6-C7 -68°; C5-C6-C7-N8 68°; C6-C7-N8-H19 176° | 0.000 |
| 2 | C1-S2-C3-Cl4 68°; S2-C3-C5-C6 62°; C3-C5-C6-C7 66°; C5-C6-C7-N8 -70°; C6-C7-N8-H19 -174° | 0.005 |
| 3 | C1-S2-C3-Cl4 66°; S2-C3-C5-C6 -58°; C3-C5-C6-C7 -178°; C5-C6-C7-N8 -62°; C6-C7-N8-H19 176° | 0.016 |
| 4 | C1-S2-C3-Cl4 64°; S2-C3-C5-C6 66°; C3-C5-C6-C7 172°; C5-C6-C7-N8 -64°; C6-C7-N8-H19 172° | 0.028 |
| 5 | C1-S2-C3-Cl4 66°; S2-C3-C5-C6 -59°; C3-C5-C6-C7 -178°; C5-C6-C7-N8 180°; C6-C7-N8-H19 58° | 0.031 |

CCOc1ccc(C(C)(C)C)c(NN)c1:

| conformer | shape | ΔE (eV) |
| --- | --- | --- |
| 1 | C1-C2-O3-C4 179°; C2-O3-C4-C5 0°; C6-C7-C8-C9 114°; C7-C12-N13-N14 158°; C12-N13-N14-H33 84° | 0.000 |
| 2 | C1-C2-O3-C4 -80°; C2-O3-C4-C5 -3°; C6-C7-C8-C9 -3°; C7-C12-N13-N14 158°; C12-N13-N14-H33 -34° | 0.050 |
| 3 | C1-C2-O3-C4 -178°; C2-O3-C4-C5 177°; C6-C7-C8-C9 114°; C7-C12-N13-N14 159°; C12-N13-N14-H33 151° | 0.071 |
| 4 | C1-C2-O3-C4 -80°; C2-O3-C4-C5 179°; C6-C7-C8-C9 122°; C7-C12-N13-N14 -155°; C12-N13-N14-H33 -86° | 0.083 |
| 5 | C1-C2-O3-C4 79°; C2-O3-C4-C5 2°; C6-C7-C8-C9 3°; C7-C12-N13-N14 -161°; C12-N13-N14-H33 90° | 0.129 |

CC(=O)C[C@H]1C=C[C@@H](c2ccccc2)C=C1:

| conformer | shape | ΔE (eV) |
| --- | --- | --- |
| 1 | C1-C2-C4-C5 -167°; C2-C4-C5-C6 67°; C7-C8-C9-C10 63° | 0.000 |
| 2 | C1-C2-C4-C5 166°; C2-C4-C5-C6 168°; C7-C8-C9-C10 55° | 0.000 |
| 3 | C1-C2-C4-C5 -93°; C2-C4-C5-C6 -58°; C7-C8-C9-C10 -145° | 0.026 |